**Geometry and vibrations, calculated (gas phase, Å, at the energy minimum)**

COC(=O)N1CC[C@@H](C(C)C)CC[C@@H](P(C)C)[C@@H]1O[C@H](C)CN, C17H35N2O3P:

58
C17H35N2O3P
H 1.4636 3.5386 0.7179
H 1.6873 2.1740 -3.6981
C 1.2365 -1.7581 0.7107
H -1.6934 -0.8507 -0.4140
C 0.4551 -0.8765 1.7077
H 1.9694 -1.1575 0.1669
C 2.0244 3.0304 1.5006
H 0.8475 -1.0720 2.7062
H -1.6114 -0.3822 -2.1006
P 2.2118 1.2577 1.0603
C 0.5067 0.6490 1.5132
H 0.2624 1.1079 2.4781
H 0.1796 -5.1154 0.6917
H 2.9489 -4.4675 -1.7342
H -0.5421 -2.3860 -2.2107
C -0.0389 -1.7159 -1.5075
H -0.5140 -2.8835 0.2093
H 3.1895 -3.2049 -0.5331
H 1.7899 -4.5662 1.1579
C -0.5401 1.1961 0.5489
H 0.6991 1.2664 -4.8780
H 2.5428 0.9389 3.4856
C 0.1158 1.5475 -1.7348
H -0.4234 2.2779 0.4741
H -4.3895 0.5665 1.3742
H -4.7320 2.2435 1.8338
C -3.1716 2.1907 -0.5064
C 1.1770 -4.8870 0.3146
N -0.3937 0.6898 -0.8151
O 0.5035 2.6774 -1.5027
N -4.1404 3.2577 -0.7142
H 4.0700 1.1466 2.6061
H -0.5928 -1.1832 1.7432
H -3.5715 1.2653 -0.9276
H 0.8296 -1.3134 -2.0310
O -1.8143 0.8864 1.0629
C -2.7868 1.9278 0.9511
C -3.9600 1.4772 1.7926
C 1.1224 -3.8229 -0.7769
H -3.6322 1.2687 2.8087
C 3.0853 0.6805 2.5738
H 0.0569 2.7384 -4.0993
H -2.2789 2.4465 -1.0759
H 2.5167 -2.8025 -2.1123
H 0.5205 -4.2313 -1.5954
C 0.3975 -2.5465 -0.3015
H -3.7709 4.1438 -0.3965
C 0.6836 1.8597 -3.9705
H 1.6124 -5.8096 -0.0702
H 1.5321 3.1688 2.4657
H -2.3598 2.8484 1.3718
H 3.2285 -0.3988 2.5382
H -4.9926 3.0856 -0.2001
H 3.0166 3.4796 1.5458
O 0.1400 0.9991 -2.9667
C -1.0091 -0.5750 -1.2139
H 1.8146 -2.4735 1.2977
C 2.5221 -3.5527 -1.3224

Vibrational wavenumbers, cm⁻¹: 24, 28, 35, 46, 54, 69, 78, 81, 95, 108, 116, 131, 149, 166, 171, 186, 192, 210, 214, 220, 227, 231, 240, 247, 256, 260, 270, 282, 297, 300, 306, 317, 338, 343, 378, 411, 414, 437, 456, 485, 508, 542, 565, 592, 628, 687, 725, 729, 749, 778, 789, 810, 811, 832, 836, 861, 876, 880, 894, 903, 920, 922, 930, 953, 968, 971, 982, 998, 1025, 1042, 1053, 1056, 1077, 1090, 1101, 1112, 1128, 1130, 1142, 1156, 1176, 1188, 1190, 1204, 1214, 1221, 1228, 1236, 1240, 1270, 1296, 1310, 1312, 1317, 1326, 1332, 1337, 1353, 1365, 1369, 1373, 1384, 1388, 1394, 1403, 1407, 1410, 1412, 1415, 1421, 1425, 1433, 1446, 1465, 1472, 1475, 1480, 1486, 1490, 1492, 1493, 1494, 1496, 1497, 1503, 1508, 1508, 1512, 1514, 1516, 1519, 1664, 1747, 2976, 2981, 3003, 3009, 3017, 3019, 3024, 3028, 3031, 3035, 3038, 3042, 3044, 3064, 3065, 3070, 3077, 3080, 3086, 3101, 3105, 3106, 3106, 3106, 3108, 3114, 3122, 3123, 3123, 3132, 3134, 3147, 3172, 3511, 3602
Zero-point energy: 14.087 eV
Entropy at 298.15 K (vibrations below 60 cm^-1 counted as 60): 749.8 J/(mol K)
Rotational constants (GHz): 0.269, 0.168, 0.160

CC(=O)NCC[C@@H](C)Cc1ccccc1, C13H19NO:

34
C13H19NO
C -0.9553 1.1690 -2.7613
C 2.0471 -1.7284 1.0520
C -0.8590 0.3241 -1.6566
H 1.0859 -0.3989 -2.1733
C -0.5795 -1.3209 3.7724
C -2.1482 1.8198 -3.0615
H 3.0065 0.1822 0.9617
C -0.0052 -1.6199 2.4099
C -3.1815 0.7842 -1.1549
H -1.3320 -0.5428 3.6663
H 0.1698 -1.0021 4.4941
C -1.9890 0.1350 -0.8572
H 2.3521 1.6694 -1.4444
H -1.9256 -0.5337 -0.0075
H 2.9603 -2.2790 1.2788
H -0.0886 1.3172 -3.3934
C 1.6453 1.7539 -0.6154
H 0.2173 -1.3734 -0.9837
N 1.3398 -1.4906 2.2964
H -1.0758 -2.2160 4.1412
H 2.1445 2.2828 0.1969
O -0.7147 -1.9594 1.4756
H 0.4950 0.4889 0.6703
C 1.1882 0.3709 -0.1683
C 2.3905 -0.4428 0.3081
H 0.8056 2.3601 -0.9513
C -3.2652 1.6304 -2.2565
H 1.8580 -1.1850 3.0992
H 1.4100 -2.3730 0.4513
H -4.1934 2.1341 -2.4872
C 0.4355 -0.3517 -1.2949
H -4.0492 0.6238 -0.5299
H -2.2044 2.4707 -3.9232
H 3.0150 -0.6987 -0.5538

Vibrational wavenumbers, cm⁻¹: 33, 40, 60, 68, 81, 88, 94, 151, 174, 233, 261, 299, 339, 345, 371, 398, 413, 437, 441, 507, 529, 600, 616, 629, 639, 716, 752, 805, 821, 864, 867, 884, 900, 934, 944, 993, 994, 1010, 1015, 1018, 1042, 1052, 1060, 1075, 1116, 1130, 1142, 1168, 1173, 1202, 1213, 1237, 1263, 1280, 1302, 1334, 1337, 1350, 1367, 1378, 1401, 1408, 1412, 1414, 1478, 1480, 1485, 1487, 1491, 1496, 1504, 1510, 1534, 1566, 1631, 1654, 1738, 3011, 3021, 3023, 3035, 3054, 3055, 3063, 3094, 3097, 3119, 3131, 3141, 3143, 3165, 3173, 3183, 3191, 3203, 3657
Zero-point energy: 8.110 eV
Entropy at 298.15 K (vibrations below 60 cm^-1 counted as 60): 528.4 J/(mol K)
Rotational constants (GHz): 0.934, 0.363, 0.289

O/N=C/S[C@@H]1S[C@@H]2NCN[C@]12OC(F)(F)F, C6H8F3N3O2S2:

24
C6H8F3N3O2S2
C 0.8187 -0.3242 -0.2852
F 2.8498 1.6373 0.3699
N -0.1963 -0.4787 0.6856
H -0.0418 0.0122 1.5533
N -0.4405 -2.3606 -0.6164
F 2.0153 0.6754 2.0943
H 0.3310 -2.4487 1.3270
S -0.2434 2.3248 -0.7757
C 0.6283 0.8445 -1.2779
O 2.1856 -0.4862 0.1895
H -1.3557 -2.1877 -1.0116
H -1.4148 -2.1168 1.2387
H -2.1713 0.8124 -0.9795
C -0.4519 -1.9234 0.7740
C 2.7249 0.4535 0.9781
H 1.4060 -1.9885 -1.6139
O -3.8448 1.7413 0.4357
H 1.5824 1.2050 -1.6504
F 3.9290 0.0464 1.3352
C 0.5166 -1.4734 -1.2642
H -4.2993 2.3001 1.0698
C -1.8359 1.6915 -0.4392
S -0.1222 -0.2897 -2.5162
N -2.5695 2.3334 0.3792

Vibrational wavenumbers, cm⁻¹: 13, 35, 48, 93, 102, 135, 146, 163, 202, 214, 232, 279, 288, 357, 364, 379, 387, 435, 458, 477, 531, 589, 627, 656, 675, 699, 715, 767, 778, 816, 860, 884, 898, 916, 920, 962, 1005, 1012, 1020, 1109, 1121, 1152, 1172, 1191, 1212, 1239, 1249, 1267, 1269, 1288, 1299, 1322, 1372, 1395, 1451, 1465, 1542, 1649, 3028, 3127, 3129, 3130, 3147, 3530, 3594, 3843
Zero-point energy: 4.428 eV
Entropy at 298.15 K (vibrations below 60 cm^-1 counted as 60): 523.0 J/(mol K)
Rotational constants (GHz): 0.573, 0.338, 0.294

O/N=C/S[C@@H]1S[C@H]2NCN[C@]12OC(F)(F)F, C6H8F3N3O2S2:

24
C6H8F3N3O2S2
N 0.5717 1.9136 0.4085
F 2.1607 -1.3933 -1.4891
O 1.7993 -0.1101 0.2964
O -3.3066 -3.0054 -2.1098
H 1.2880 2.3156 -0.1776
F 3.7350 -0.1931 -0.6660
F 2.1096 0.7382 -1.7423
H -3.8852 -0.7149 -1.8964
H -2.8333 -3.8386 -2.0563
C -0.4914 -0.4276 -0.4628
N -2.3832 -2.1005 -1.5620
S -1.9954 0.4345 -0.9204
H -1.0927 0.7106 1.6938
S -0.6060 -1.5075 1.0642
H 1.6428 0.3498 2.5619
C 2.4278 -0.2375 -0.8753
C 0.4652 0.5076 0.3087
N 0.7405 0.8126 2.5980
C 0.8519 2.1202 1.8965
H 0.0871 2.7867 2.2844
C -2.8826 -0.9278 -1.5383
H -0.0980 -0.9632 -1.3181
C -0.1414 0.1797 1.6421
H 1.8363 2.5504 2.0599

Vibrational wavenumbers, cm⁻¹: 36, 46, 66, 77, 103, 137, 162, 184, 198, 223, 252, 285, 299, 329, 363, 367, 382, 459, 478, 498, 529, 548, 624, 637, 666, 700, 730, 752, 802, 835, 845, 887, 888, 915, 939, 968, 975, 976, 1011, 1093, 1115, 1155, 1175, 1191, 1231, 1243, 1254, 1261, 1279, 1299, 1320, 1368, 1377, 1406, 1415, 1468, 1521, 1636, 3067, 3086, 3144, 3145, 3168, 3503, 3578, 3841
Zero-point energy: 4.433 eV
Entropy at 298.15 K (vibrations below 60 cm^-1 counted as 60): 521.2 J/(mol K)
Rotational constants (GHz): 0.620, 0.330, 0.274